Geometry, computed (gas phase, Å, at the energy minimum):

O=[N+]([O-])[C@@]12CCCC[C@@H]1[C@H](B(O)O)[C@@H](O)C[C@H]2Br, C10H17BBrNO5

35
C10H17BBrNO5
H -1.9279 0.1615 3.4183
B -1.3753 -1.2018 2.1844
H 1.7121 -1.4196 -2.0142
H 0.2766 -1.7650 0.0105
N 2.3830 -0.3339 0.1899
H 2.2230 0.2020 -2.4747
H -1.5543 1.4146 1.0450
H -2.0520 -1.2475 -0.4423
H 0.0270 1.6403 3.3387
O 2.7121 -1.5069 0.1191
C 0.4968 2.0557 0.9121
C 1.4004 -0.3766 -2.0554
C 0.8506 1.5673 -0.4855
C -0.2941 -0.2879 1.4583
Br 2.2373 2.7081 -1.2539
C -0.0324 -0.7182 0.0060
H 0.1718 3.0937 0.8541
H 0.0069 1.7529 -1.1446
H 0.3858 -0.6317 -3.9194
C -0.6041 1.2084 1.5401
H -1.8924 -0.9721 -2.9203
H 0.6387 -0.4437 2.0234
H -1.6712 0.3997 -0.9002
O 2.9567 0.5021 0.8697
H -2.1437 -2.9708 2.3047
C 0.1509 -0.2649 -2.9202
O -1.5062 -2.4937 1.7681
O -2.1458 -0.7569 3.2087
C 1.1451 0.0729 -0.6142
C -0.9921 -1.0677 -2.3126
O -0.8240 1.6302 2.8910
H -0.7205 -2.1267 -2.3055
H -0.1438 0.7811 -3.0394
H 1.3830 2.0146 1.5444
C -1.2780 -0.6198 -0.8840

Rotational constants (GHz): 0.494, 0.257, 0.222

O=[N+]([O-])[C@@]12CCCC[C@@H]1C[C@@H](O[C@@]1(O)CNCSC1)CC2, C14H24N2O4S

45
C14H24N2O4S
C -3.2471 0.3868 -2.3727
H -0.4401 2.0682 0.5398
C -1.9985 -0.3612 -1.9214
C 1.2629 0.9050 1.1390
H 3.0678 1.9642 1.6053
H 1.0589 2.9929 0.6721
N -2.9784 -0.9045 0.3314
H -4.9101 -0.9454 -0.4044
H 1.1198 -1.5902 2.4505
C 1.4706 -1.6048 1.4153
C -2.3502 -1.4208 -0.8701
H 2.0369 -0.5612 -1.1323
C 0.8291 1.8694 -1.1666
N 0.7170 1.1182 2.5590
O -1.4801 -0.9665 -3.0770
O 1.3797 1.7937 3.3297
C -4.2256 -0.2338 0.0595
C 0.2778 0.5300 -1.6277
C 2.7839 1.0013 1.1864
H -3.0346 -2.1362 -1.3335
H 3.1630 -0.0726 3.0104
C 0.7876 -0.4699 0.6491
H -3.9237 -0.3244 -2.8476
C 0.6306 2.0480 0.3342
H 0.6167 -1.5720 -1.1798
O -1.1207 0.6064 -1.3688
H 1.8864 1.9263 -1.4323
H 1.1497 -2.5593 0.9927
S -4.0878 1.2318 -1.0188
H 3.3707 -1.6173 0.3852
C 2.9918 -1.4959 1.4037
H -2.3485 -0.2672 0.8053
H 0.3141 2.6703 -1.6953
H 0.4427 0.4060 -2.6988
H -0.9691 -1.7405 -2.8254
H 4.5180 -0.0461 1.9002
H -2.9573 1.1396 -3.1032
C 3.4336 -0.1451 1.9546
H 3.4235 -2.3038 1.9947
H -1.4453 -1.9636 -0.5883
O -0.3826 0.6541 2.8227
H -0.2807 -0.5214 0.8458
C 0.9784 -0.5906 -0.8632
H 3.1354 0.9829 0.1525
H -4.6662 0.1193 0.9884

Rotational constants (GHz): 0.521, 0.198, 0.182

O=[N+]([O-])[C@@]12CCCC[C@@H]1C[C@@H](O[C@]1(O)CNCSC1)CC2, C14H24N2O4S

45
C14H24N2O4S
O 2.1430 -0.3570 -2.6731
O 0.5851 0.5417 4.4410
O -0.1900 1.9736 3.0233
C -1.0379 0.1190 1.2588
H -2.8766 -1.9731 1.8614
C 1.0241 2.1540 -4.8772
H 1.6999 0.6541 1.3818
C 1.6229 1.9931 -2.5397
C -2.8151 -1.1466 2.5746
S 0.3325 0.4575 -5.0192
C 1.4660 -1.2751 0.4863
H -1.6694 -0.4751 -0.7011
N 0.1236 0.8400 3.3497
H -3.1630 0.3549 1.0542
O 0.7795 0.4494 -1.0260
H -1.2422 -1.8367 0.3212
C -1.7804 -1.4777 3.6444
H -0.8875 1.0287 -3.0192
H 1.2732 -2.3093 0.7807
C -0.3805 -1.5586 3.0444
H 1.4022 2.4028 -5.8654
C 1.1122 0.5621 -2.3768
H 0.3644 -1.7717 3.8081
H -2.0215 -2.4222 4.1329
H -1.7971 -0.7093 4.4218
C -0.1061 0.3110 -3.2710
H -0.7828 1.1185 0.9093
C -2.4486 0.1476 1.8537
C 1.4137 -0.3511 1.6969
H 2.4612 2.1207 -1.8578
C 0.4391 -0.8624 -0.5554
H -2.5169 0.9792 2.5582
H 0.1947 2.8203 -4.6390
H -3.8042 -1.0494 3.0232
N 2.0522 2.3181 -3.8904
C 0.0085 -0.2813 2.3066
C -0.9545 -0.8184 0.0497
H -0.4921 -0.6966 -3.1212
H 0.4712 -1.5668 -1.3864
H 2.0685 -0.5721 -3.6115
H 2.8688 1.7715 -4.1317
H 0.8329 2.6860 -2.2437
H 2.1162 -0.6771 2.4649
H 2.4579 -1.2412 0.0380
H -0.3471 -2.3752 2.3208

Rotational constants (GHz): 0.659, 0.142, 0.135